Reaction energies, computed (isolated molecules, 298.15 K, ±0.6 kcal/mol)

reaction	reaction enthalpy (kcal/mol)	Gibbs energy of reaction (kcal/mol)
C1CC2CCC2CCO1 + ClCl = ClC1CC2CCC2CCO1 + Cl	-34.2	-33.4
C1CC2CCC2CCO1 + [H][H] = C1CCCCOCCC1	-26.4	-18.2
C1CC2CCC2CCO1 + [H][H] = CC1CCOCCC1C	-32.4	-24.5
C1CC2CCC2CCO1 + ClCl = ClC1COCCC2CCC12 + Cl	-31.5	-30.8
C1CC2CCC2CN1 + ClCl = ClC1CC2CNCCC12 + Cl	-33.5	-33.0
C1CC2CCC2CN1 + [H][H] = CC1CCNCC1C	-38.3	-31.0
C1CC2CCC2CN1 + [H][H] = CCC1CCCNC1	-36.2	-29.0
C1CC2CCC2CN1 + ClCl = ClC1CNCC2CCC12 + Cl	-33.1	-32.6
C1CC2CCC2CS1 + [H][H] = C1CCCSCCC1	-24.8	-17.0
C1CC2CCC2CS1 + ClCl = ClC1SCCC2CCC21 + Cl	-30.1	-29.6
C1CC2CCC2CS1 + ClCl = ClC1CC2CSCCC12 + Cl	-32.6	-32.2
C1CC2CCC2CS1 + [H][H] = CCC1CCCSC1	-35.1	-28.2
C1CC2CCC2CS1 + OO = O=S1CCC2CCC2C1 + O	-52.4	-51.0
C1CC2CCC2NCO1 + ClCl = ClC1NC2CCC2CCO1 + Cl	-33.7	-33.1
C1CC2CCC2NCO1 + ClCl = ClC1COCNC2CCC12 + Cl	-30.2	-29.4
C1CC2CCC2NCO1 + [H][H] = CCC1CCCOCN1	-32.4	-25.0
C1CC2CCC2NCO1 + [H][H] = C1CCCOCNCC1	-25.1	-16.6
C1CC2CCC2O1 + [H][H] = CCC1CCCO1	-35.1	-28.1
C1CC2CCC2O1 + ClCl = ClC1COC2CCC12 + Cl	-32.0	-31.4
C1CC2CCC2O1 + ClCl = ClC1CC2CCC2O1 + Cl	-36.0	-35.0
C1CC2CCC2O1 + [H][H] = CCC1CCOC1	-32.0	-25.4
C1CC2CCC2S1 + [H][H] = CCC1CCSC1	-32.1	-24.8
C1CC2CCC2S1 + [H][H] = CCC1CCCS1	-33.0	-25.6
C1CC2CCC2S1 + ClCl = ClC12CCSC1CC2 + Cl	-32.4	-31.4
C1CC2CCC2S1 + ClCl = ClC1CC2SCCC12 + Cl	-31.6	-30.7
C1CC2CCC2S1 + OO = O=S1CCC2CCC21 + O	-50.9	-49.3
C1CC2CCNC2C1 + ClCl = ClC12CCCC1NCC2 + Cl	-32.7	-32.0
C1CC2CCNC2C1 + ClCl = ClC1CCC2NCCC12 + Cl	-30.1	-29.5
C1CC2CCOC2C1 + ClCl = ClC12CCCC1CCO2 + Cl	-33.8	-34.0
C1CC2CCOC2C1 + ClCl = ClC1CC2CCCC2O1 + Cl	-33.6	-33.3